Electron affinities of radicals, computed (isolated molecules, 298.15 K, from a machine-learned potential, ±0.4 kcal/mol)

radical: anion; electron affinity (kcal/mol)
N=C=NCB([O])O: N=C=NCB([O-])O; 80.8
N=C=N[CH]C(=O)O: N=C=N[CH-]C(=O)O; 43.8
N=C=NCC([O])=O: N=C=NCC(=O)[O-]; 91.2